Conformers of Clc1cnc(Cc2c[nH]c3c2COCC3)nn1, computed (isolated molecules, atoms numbered as in the SMILES, hydrogens last, machine-learned potential, ±0.4 kJ/mol):

conformer	shape	ΔE (kJ/mol)
1	N4-C5-C6-C7 83°; C5-C6-C7-C8 -106°	0.00
2	N4-C5-C6-C7 -90°; C5-C6-C7-C8 103°	0.08
3	N4-C5-C6-C7 79°; C5-C6-C7-C8 102°	0.39
4	N4-C5-C6-C7 -84°; C5-C6-C7-C8 100°	0.98
5	N4-C5-C6-C7 80°; C5-C6-C7-C8 95°	0.99